**Calculated bonds broken and formed (gas phase, 298.15 K, bond dissociation enthalpies in kJ/mol, machine-learned potential, ±1.9 kJ/mol)**

CC(=NO)C(C)C + hydrogen fluoride (F) -> fluoromethane (CF) + CC(C)C=NO: ΔH 78 kJ/mol
  broken: C-C in CC(=NO)C(C)C 405, F-H in hydrogen fluoride (F) 570
  formed: C-F in fluoromethane (CF) 461, C-H in CC(C)C=NO 436

CC(=NO)C1CC1 + hydrogen chloride (Cl) -> CC(Cl)=NO + cyclopropane (C1CC1): ΔH 42 kJ/mol
  broken: C-C in CC(=NO)C1CC1 443, Cl-H in hydrogen chloride (Cl) 431
  formed: C-Cl in CC(Cl)=NO 377, C-H in cyclopropane (C1CC1) 455

CC(=NO)P(C)C + water (O) -> methanol (CO) + CP(C)C=NO: ΔH 83 kJ/mol
  broken: C-C in CC(=NO)P(C)C 382, O-H in water (O) 496
  formed: C-O in methanol (CO) 384, C-H in CP(C)C=NO 411